# Computed geometry and vibrations of CC(C)(C)N1C[C@H](C(N)=O)CC1=O, C9H16N2O2 (gas phase, Å, at the energy minimum)

29
C9H16N2O2
N -3.186 -0.028 2.930
C -0.215 0.253 0.939
H 3.273 -0.723 -1.439
C -1.710 -0.078 0.997
N 0.113 0.083 -0.472
H -2.281 0.820 0.757
O -1.512 -1.542 2.879
H 2.354 -1.367 -0.074
O -0.632 -1.251 -2.205
H 1.605 2.301 -0.023
H -1.698 -2.114 0.258
H 0.342 -0.443 1.573
H 1.789 -1.642 -1.733
H -3.541 -0.418 3.784
H 0.753 1.913 -2.345
C 1.331 0.991 -2.399
H 2.321 0.968 0.904
H 2.325 1.230 -2.778
H -3.727 0.659 2.443
C -2.112 -0.626 2.351
H -2.834 -1.082 -0.623
H 3.141 1.595 -0.522
C -0.748 -0.783 -1.089
C 2.268 -0.926 -1.069
C 1.461 0.370 -1.010
H -0.017 1.269 1.271
C 2.165 1.368 -0.097
C -1.871 -1.105 -0.121
H 0.843 0.309 -3.087

Frequencies (harmonic, cm-1): 20, 43, 87, 105, 152, 181, 223, 228, 254, 269, 271, 304, 325, 338, 361, 387, 430, 452, 509, 561, 580, 614, 630, 646, 751, 772, 834, 874, 937, 942, 948, 967, 1002, 1014, 1055, 1060, 1066, 1100, 1122, 1188, 1194, 1244, 1262, 1271, 1275, 1278, 1307, 1326, 1334, 1399, 1402, 1428, 1434, 1441, 1474, 1480, 1497, 1501, 1506, 1516, 1533, 1539, 1629, 1759, 1769, 3030, 3034, 3038, 3042, 3058, 3066, 3107, 3110, 3116, 3119, 3126, 3138, 3139, 3162, 3608, 3751
Zero-point energy: 157.3 kcal/mol
Entropy at 298.15 K (vibrations below 60 cm^-1 counted as 60): 482.9 J/(mol K)
Rotational constants (GHz): 1.521, 0.478, 0.426